Tautomeric equilibria (calculated, isolated molecules, 298.15 K, ±0.6 kcal/mol)

{"tautomer_a": "CC(O)=COC(=O)NCS(C)(=O)=O", "tautomer_b": "CC(=O)COC(=O)NCS(C)(=O)=O", "delta_h_a_to_b_kcal_per_mol": -11.9, "delta_g_a_to_b_kcal_per_mol": -12.4}
{"tautomer_a": "CC(O)=COC(O)=NCS(C)(=O)=O", "tautomer_b": "CC(=O)COC(=O)NCS(C)(=O)=O", "delta_h_a_to_b_kcal_per_mol": -27.0, "delta_g_a_to_b_kcal_per_mol": -27.8}
{"tautomer_a": "C=C(O)COC(O)=NCS(C)(=O)=O", "tautomer_b": "CC(=O)COC(=O)NCS(C)(=O)=O", "delta_h_a_to_b_kcal_per_mol": -30.0, "delta_g_a_to_b_kcal_per_mol": -30.9}
{"tautomer_a": "CC(=O)COC(O)=NCS(C)(=O)=O", "tautomer_b": "CC(=O)COC(=O)NCS(C)(=O)=O", "delta_h_a_to_b_kcal_per_mol": -18.5, "delta_g_a_to_b_kcal_per_mol": -19.0}
{"tautomer_a": "CC(O)=NCNC(=O)OCC#N", "tautomer_b": "CC(=O)NCNC(=O)OCC#N", "delta_h_a_to_b_kcal_per_mol": -16.0, "delta_g_a_to_b_kcal_per_mol": -15.3}
{"tautomer_a": "CC(=O)NCN=C(O)OCC#N", "tautomer_b": "CC(=O)NCNC(=O)OCC#N", "delta_h_a_to_b_kcal_per_mol": -15.0, "delta_g_a_to_b_kcal_per_mol": -16.2}
{"tautomer_a": "C=C(O)NCNC(=O)OCC#N", "tautomer_b": "CC(=O)NCNC(=O)OCC#N", "delta_h_a_to_b_kcal_per_mol": -26.7, "delta_g_a_to_b_kcal_per_mol": -27.9}
{"tautomer_a": "CC(O)=NCN=C(O)OCC#N", "tautomer_b": "CC(=O)NCNC(=O)OCC#N", "delta_h_a_to_b_kcal_per_mol": -31.5, "delta_g_a_to_b_kcal_per_mol": -33.0}
{"tautomer_a": "CC(O)=NCNC(=O)OC=C(O)O", "tautomer_b": "CC(=O)NCNC(=O)OCC(=O)O", "delta_h_a_to_b_kcal_per_mol": -39.3, "delta_g_a_to_b_kcal_per_mol": -39.8}
{"tautomer_a": "CC(O)=NCNC(=O)OCC(=O)O", "tautomer_b": "CC(=O)NCNC(=O)OCC(=O)O", "delta_h_a_to_b_kcal_per_mol": -17.5, "delta_g_a_to_b_kcal_per_mol": -16.6}
{"tautomer_a": "C=C(O)NCNC(=O)OC=C(O)O", "tautomer_b": "CC(=O)NCNC(=O)OCC(=O)O", "delta_h_a_to_b_kcal_per_mol": -56.0, "delta_g_a_to_b_kcal_per_mol": -56.7}
{"tautomer_a": "CC(O)=NCN=C(O)OCC(=O)O", "tautomer_b": "CC(=O)NCNC(=O)OCC(=O)O", "delta_h_a_to_b_kcal_per_mol": -33.7, "delta_g_a_to_b_kcal_per_mol": -34.4}
{"tautomer_a": "C=C(O)NCNC(=O)OCC(C)(C)C", "tautomer_b": "CC(=O)NCNC(=O)OCC(C)(C)C", "delta_h_a_to_b_kcal_per_mol": -26.5, "delta_g_a_to_b_kcal_per_mol": -27.3}
{"tautomer_a": "CC(O)=NCNC(=O)OCC(C)(C)C", "tautomer_b": "CC(=O)NCNC(=O)OCC(C)(C)C", "delta_h_a_to_b_kcal_per_mol": -16.5, "delta_g_a_to_b_kcal_per_mol": -15.6}
{"tautomer_a": "C=C(O)NCN=C(O)OCC(C)(C)C", "tautomer_b": "CC(=O)NCNC(=O)OCC(C)(C)C", "delta_h_a_to_b_kcal_per_mol": -45.2, "delta_g_a_to_b_kcal_per_mol": -46.2}
{"tautomer_a": "CC(=O)NCN=C(O)OCC(C)(C)C", "tautomer_b": "CC(=O)NCNC(=O)OCC(C)(C)C", "delta_h_a_to_b_kcal_per_mol": -16.3, "delta_g_a_to_b_kcal_per_mol": -17.1}
{"tautomer_a": "C=C(O)NCNC(=O)OCC(N)=O", "tautomer_b": "CC(=O)NCNC(=O)OCC(N)=O", "delta_h_a_to_b_kcal_per_mol": -26.0, "delta_g_a_to_b_kcal_per_mol": -25.8}
{"tautomer_a": "CC(=O)NCNC(=O)OC=C(N)O", "tautomer_b": "CC(=O)NCNC(=O)OCC(N)=O", "delta_h_a_to_b_kcal_per_mol": -25.2, "delta_g_a_to_b_kcal_per_mol": -24.4}
{"tautomer_a": "CC(O)=NCN=C(O)OCC(=N)O", "tautomer_b": "CC(=O)NCNC(=O)OCC(N)=O", "delta_h_a_to_b_kcal_per_mol": -43.5, "delta_g_a_to_b_kcal_per_mol": -43.7}
{"tautomer_a": "C=C(O)NCNC(=O)OC=C(N)O", "tautomer_b": "CC(=O)NCNC(=O)OCC(N)=O", "delta_h_a_to_b_kcal_per_mol": -53.0, "delta_g_a_to_b_kcal_per_mol": -53.1}
{"tautomer_a": "CC(=O)NCN=C(O)OCC=O", "tautomer_b": "CC(=O)NCNC(=O)OCC=O", "delta_h_a_to_b_kcal_per_mol": -16.2, "delta_g_a_to_b_kcal_per_mol": -16.9}
{"tautomer_a": "CC(O)=NCNC(=O)OCC=O", "tautomer_b": "CC(=O)NCNC(=O)OCC=O", "delta_h_a_to_b_kcal_per_mol": -13.6, "delta_g_a_to_b_kcal_per_mol": -13.5}
{"tautomer_a": "CC(=O)NCNC(=O)OC=CO", "tautomer_b": "CC(=O)NCNC(=O)OCC=O", "delta_h_a_to_b_kcal_per_mol": -9.6, "delta_g_a_to_b_kcal_per_mol": -8.8}
{"tautomer_a": "C=C(O)NCN=C(O)OCC=O", "tautomer_b": "CC(=O)NCNC(=O)OCC=O", "delta_h_a_to_b_kcal_per_mol": -45.0, "delta_g_a_to_b_kcal_per_mol": -45.2}